Enthalpies of isomers (computed, isolated molecules, 298.15 K, ±0.3 kcal/mol):

C15H18ClFN5OP:

isomer: enthalpy above the lowest of these (kcal/mol)
CC[P@](C)[C@](C)(c1nc(F)n(C=O)n1)c1c(Cl)nnc2c1CCC2: 0.0
CC[P@](C)[C@@](C)(c1nc(F)n(C=O)n1)c1c(Cl)nnc2c1CCC2: 0.2

C6H7NOS:

C/C(=N\O)c1cccs1: 0.0
C/C(=N/O)c1cccs1: 0.0